Heats of reaction (computed, isolated molecules, 298.15 K, ±3 kJ/mol)

reaction	reaction enthalpy (kJ/mol)
COC(=O)CCCCSC + OO = COC(=O)CCCCS(C)=O + O	-217.2
COC(=O)CCCCSC + C = CCCCSC + COC(C)=O	15.2
COC(=O)CCCC[N+](=O)[O-] + O = CO + O=C(O)CCCC[N+](=O)[O-]	20.8
COC(=O)CCCC[N+](=O)[O-] + 3 [H][H] = COC(=O)CCCCN + 2 O	-424.2
COCCCCC(=O)N=[N+]=[N-] + C#C = COCCCCC(=O)n1ccnn1	-246.8
COCCCCC(=O)N=[N+]=[N-] + C = CCCCC(=O)N=[N+]=[N-] + COC	30.8
COCCCCC(N)=O + O = COCCCCC(=O)O + N	1.8
COCCCCC(N)=O + C = CC(N)=O + CCCCOC	14.3
COCCCCCO = C=CCCCOC + O	33.7
COCCCCCO + C = CCCCO + CCOC	11.7
COCCCCP(=O)(OC)OC + O = CO + COCCCCP(=O)(O)OC	11.2
COCCCCP(=O)(OC)OC + C = CCCCP(=O)(OC)OC + COC	25.9
COOCCCCCc1ccccc1 + C = CCCCCOOC + Cc1ccccc1	15.7
COOCCCCCc1ccccc1 + ClCl = COOCC(Cl)CCCc1ccccc1 + Cl	-135.0
COOCCCCN + C = CCCN + CCOOC	11.5
COOCCCCN + ClCl = NCCCCOOCCl + Cl	-130.1